Enthalpies of homolysis, computed (isolated molecules, 298.15 K, ±0.019 eV)

COC1COC(=O)C1:

bond  radicals formed                          enthalpy of homolysis (eV)
C-H   COC1[CH]C(=O)OC1 + hydrogen atom ([H])   4.226
C-H   COC1[CH]OC(=O)C1 + hydrogen atom ([H])   4.205
C-H   [CH2]OC1COC(=O)C1 + hydrogen atom ([H])  4.185
C-H   CO[C]1COC(=O)C1 + hydrogen atom ([H])    4.154
C-O   methyl radical ([CH3]) + [O]C1COC(=O)C1  3.689
C-O   methoxy radical (C[O]) + O=C1C[CH]CO1    3.685

CS(=O)(=O)OC=CC#N:

bond  radicals formed                              enthalpy of homolysis (eV)
C-C   [CH]=COS(C)(=O)=O + [C]#N                    5.805
C-H   CS(=O)(=O)O[C]=CC#N + hydrogen atom ([H])    4.894
C-H   CS(=O)(=O)OC=[C]C#N + hydrogen atom ([H])    4.764
C-H   [CH2]S(=O)(=O)OC=CC#N + hydrogen atom ([H])  4.553
C-O   CS([O])(=O)=O + [CH]=CC#N                    4.329
C-S   methyl radical ([CH3]) + N#CC=CO[S](=O)=O    3.461
O-S   C[S](=O)=O + N#CC=C[O]                       2.338

C=CCF:

bond  radicals formed                                 enthalpy of homolysis (eV)
C-H   [CH]=CCF + hydrogen atom ([H])                  4.842
C-H   C=[C]CF + hydrogen atom ([H])                   4.751
C-C   vinyl radical ([CH]=C) + [CH2]F                 4.411
C-F   allyl radical ([CH2]C=C) + fluorine atom ([F])  4.218
C-H   C=C[CH]F + hydrogen atom ([H])                  3.655

CSCC(C)N:

bond  radicals formed                     enthalpy of homolysis (eV)
C-H   [CH2]C(N)CSC + hydrogen atom ([H])  4.420
N-H   CSCC(C)[NH] + hydrogen atom ([H])   4.376
C-H   CS[CH]C(C)N + hydrogen atom ([H])   4.076
C-H   [CH2]SCC(C)N + hydrogen atom ([H])  4.049
C-H   CSC[C](C)N + hydrogen atom ([H])    3.895
C-N   C[CH]CSC + amino radical ([NH2])    3.720
C-C   CSC[CH]N + methyl radical ([CH3])   3.541
C-C   [CH2]SC + C[CH]N                    3.304
C-S   C[S] + [CH2]C(C)N                   3.235
C-S   methyl radical ([CH3]) + CC(N)C[S]  3.180